Distorted molecules, calculated positions (Å) and forces (meV/Å, ±9). Atoms in the order of the SMILES, hydrogens last

**O=C/C=C/C(=O)O**

Energy above the relaxed shape: 1855 meV

{"atoms": ["O", "C", "C", "C", "C", "O", "O", "H", "H", "H", "H"],
 "positions": [[-1.708, -0.548, -2.854], [-0.846, -0.16, -2.076], [-0.73, -0.232, -0.713], [0.309, 0.195, 0.137], [0.474, -0.002, 1.474], [-0.416, -0.581, 2.196], [1.444, 0.727, 1.926], [0.008, 0.547, -2.516], [-1.378, -0.849, -0.233], [1.087, 0.695, -0.407], [1.43, 0.438, 2.99]],
 "forces": [[430.0, -356.0, 1421.0], [1927.0, 3379.0, -5198.0], [2508.0, -307.0, 5301.0], [-1765.0, -98.0, -8123.0], [-5209.0, -1850.0, 4668.0], [3399.0, 1295.0, -1765.0], [1542.0, -1129.0, 5514.0], [-1149.0, -1288.0, 379.0], [-2409.0, -1537.0, 1387.0], [499.0, 484.0, 144.0], [227.0, 1408.0, -3726.0]]}

**[SiH3]c1cccs1**

Energy above the relaxed shape: 355 meV

{"atoms": ["Si", "C", "C", "C", "C", "S", "H", "H", "H", "H", "H", "H"],
 "positions": [[1.495, 1.479, -0.625], [0.189, 0.373, -0.032], [0.144, -0.985, -0.204], [-1.05, -1.625, 0.414], [-1.893, -0.711, 1.024], [-1.153, 0.876, 0.853], [2.164, 2.318, 0.404], [0.852, 2.472, -1.57], [2.449, 0.759, -1.473], [0.921, -1.521, -0.659], [-1.178, -2.694, 0.365], [-2.746, -0.824, 1.596]],
 "forces": [[21.0, 1660.0, -1100.0], [-212.0, -1116.0, 331.0], [-2344.0, -452.0, 1486.0], [1115.0, 1216.0, -584.0], [3477.0, 550.0, -1735.0], [-1473.0, 208.0, 726.0], [-52.0, -375.0, 25.0], [223.0, -313.0, 414.0], [179.0, -301.0, 200.0], [773.0, -759.0, -661.0], [-245.0, -38.0, 100.0], [-1461.0, -278.0, 799.0]]}

**NCC1=NNCC1**

Energy above the relaxed shape: 3265 meV

{"atoms": ["N", "C", "C", "N", "N", "C", "C", "H", "H", "H", "H", "H", "H", "H", "H", "H"],
 "positions": [[-1.94, 0.563, -1.857], [-1.103, 0.931, -0.644], [0.016, 0.225, -0.198], [0.291, -0.823, -0.706], [1.587, -1.259, -0.112], [1.408, -0.812, 1.304], [0.647, 0.502, 0.996], [-1.025, 0.456, -2.589], [-2.141, -0.579, -1.92], [-0.965, 1.947, -0.798], [-2.154, 1.08, 0.069], [1.479, -2.311, -0.218], [2.409, -0.764, 1.83], [0.762, -1.481, 1.853], [1.348, 1.402, 0.952], [0.024, 0.825, 2.002]],
 "forces": [[4564.0, -4222.0, -2997.0], [-8526.0, 1219.0, 139.0], [-3419.0, 2398.0, 1315.0], [3743.0, -5804.0, -3775.0], [-1899.0, -2218.0, -13.0], [1262.0, 274.0, -664.0], [3176.0, 3272.0, 7385.0], [-3192.0, 551.0, 1504.0], [553.0, 3570.0, 979.0], [980.0, 2006.0, -296.0], [3370.0, -815.0, -487.0], [612.0, 1671.0, 454.0], [-1232.0, 322.0, -656.0], [-253.0, -256.0, 209.0], [-535.0, -1107.0, -240.0], [798.0, -863.0, -2857.0]]}

**CN(C)c1ncccn1**

Energy above the relaxed shape: 1058 meV

{"atoms": ["C", "N", "C", "C", "N", "C", "C", "C", "N", "H", "H", "H", "H", "H", "H", "H", "H", "H"],
 "positions": [[-1.985, 0.303, 1.106], [-0.602, 0.564, 0.939], [-0.266, 1.951, 1.138], [0.16, -0.1, -0.055], [1.294, 0.288, -0.28], [2.05, -0.414, -1.202], [1.652, -1.592, -1.695], [0.371, -1.986, -1.21], [-0.396, -1.25, -0.405], [-2.664, 0.646, 0.315], [-2.104, -0.838, 1.173], [-2.229, 0.662, 2.058], [-0.758, 2.248, 2.047], [0.797, 2.093, 1.262], [-0.56, 2.567, 0.36], [3.056, 0.039, -1.414], [2.238, -2.206, -2.41], [-0.048, -2.949, -1.636]],
 "forces": [[-347.0, -3469.0, -763.0], [1543.0, 633.0, -1410.0], [828.0, -916.0, 1689.0], [-6048.0, -1094.0, 4234.0], [6842.0, 2122.0, -3091.0], [1518.0, 2482.0, 1597.0], [-915.0, -1560.0, -564.0], [-752.0, -1028.0, -1084.0], [220.0, -2593.0, -2216.0], [184.0, 260.0, 121.0], [-46.0, 1668.0, -218.0], [-803.0, 807.0, 1207.0], [-149.0, 384.0, 334.0], [234.0, -172.0, 87.0], [-841.0, 1284.0, -1719.0], [-1193.0, -523.0, 143.0], [-589.0, 572.0, 701.0], [315.0, 1146.0, 950.0]]}

**[SiH3]COCC1CC1**

Energy above the relaxed shape: 5417 meV

{"atoms": ["Si", "C", "O", "C", "C", "C", "C", "H", "H", "H", "H", "H", "H", "H", "H", "H", "H", "H", "H"],
 "positions": [[-1.943, -0.348, -2.564], [-1.002, -1.085, -1.413], [-0.447, 0.105, -0.777], [0.512, -0.383, 0.183], [1.299, 0.591, 1.005], [0.511, 1.464, 1.79], [1.815, 0.362, 2.152], [-3.136, 0.402, -2.134], [-2.704, -1.536, -3.548], [-1.243, 0.298, -3.802], [-0.119, -1.744, -1.794], [-1.512, -1.571, -0.652], [1.152, -1.256, -0.13], [-0.158, -0.964, 1.208], [1.947, 1.296, 0.045], [0.934, 2.447, 1.845], [-0.355, 1.077, 2.238], [2.627, 0.8, 2.494], [1.339, -0.191, 2.941]],
 "forces": [[-4965.0, 678.0, -8295.0], [5728.0, -1415.0, 2592.0], [2366.0, -923.0, 1286.0], [-1756.0, -2945.0, 3710.0], [-2396.0, 2663.0, -15285.0], [2450.0, 954.0, 1435.0], [-1005.0, -1520.0, 7880.0], [377.0, 230.0, 348.0], [996.0, 1342.0, 1613.0], [-224.0, -122.0, 1513.0], [-1701.0, 945.0, 497.0], [-1052.0, -1488.0, 1219.0], [-695.0, 991.0, -505.0], [1293.0, 1197.0, -2876.0], [-1291.0, -2050.0, 3142.0], [-800.0, 457.0, 415.0], [-1059.0, 100.0, 503.0], [3778.0, 2025.0, 1177.0], [-44.0, -1119.0, -365.0]]}

**O=[N+]([O-])COCOCc1ccc(Cl)cc1**

Energy above the relaxed shape: 799 meV

{"atoms": ["O", "N", "O", "C", "O", "C", "O", "C", "C", "C", "C", "C", "Cl", "C", "C", "H", "H", "H", "H", "H", "H", "H", "H", "H", "H"],
 "positions": [[-4.644, 2.003, -2.183], [-3.792, 1.86, -1.37], [-3.576, 2.668, -0.418], [-3.004, 0.528, -1.384], [-2.222, 0.436, -0.297], [-0.946, 1.094, -0.342], [-0.159, 0.624, -1.322], [0.361, -0.722, -1.094], [1.27, -0.825, 0.028], [0.975, -1.599, 1.184], [1.825, -1.645, 2.292], [3.003, -0.918, 2.241], [4.052, -1.036, 3.598], [3.361, -0.135, 1.149], [2.443, -0.057, 0.043], [-3.732, -0.174, -1.517], [-2.413, 0.707, -2.337], [-0.54, 0.963, 0.643], [-1.103, 2.158, -0.534], [0.88, -1.0, -2.033], [-0.535, -1.418, -0.951], [0.015, -2.135, 1.176], [1.557, -2.267, 3.138], [4.224, 0.398, 1.16], [2.695, 0.545, -0.734]],
 "forces": [[-1103.0, 37.0, -1751.0], [655.0, 1236.0, 3932.0], [33.0, -1467.0, -1851.0], [2877.0, 3906.0, -1886.0], [34.0, -978.0, 880.0], [-1220.0, 944.0, 315.0], [1385.0, -1158.0, -1072.0], [-2197.0, -748.0, -1590.0], [1401.0, 301.0, 2452.0], [-404.0, 310.0, -751.0], [-705.0, -182.0, -907.0], [135.0, -68.0, -47.0], [350.0, 107.0, 241.0], [-3880.0, -1432.0, -1003.0], [459.0, -2178.0, 3452.0], [-1671.0, -2107.0, 101.0], [-563.0, -712.0, 901.0], [103.0, -220.0, 517.0], [-33.0, -97.0, -6.0], [-490.0, 303.0, 441.0], [1186.0, 795.0, -250.0], [537.0, 111.0, 192.0], [193.0, 204.0, 4.0], [2339.0, 1439.0, -35.0], [576.0, 1651.0, -2275.0]]}

**N[C@H](CCCO)[C@H]1CO1**

Energy above the relaxed shape: 5281 meV

{"atoms": ["N", "C", "C", "C", "C", "O", "C", "C", "O", "H", "H", "H", "H", "H", "H", "H", "H", "H", "H", "H", "H", "H"],
 "positions": [[0.287, 1.391, -0.372], [-0.513, 0.152, 0.474], [-0.226, -1.233, 0.038], [1.16, -1.74, 0.223], [2.213, -1.277, -0.869], [2.985, 0.013, -0.345], [-1.834, 0.608, 0.659], [-2.414, 1.935, 0.539], [-2.543, 0.96, -0.578], [0.317, 2.198, 0.064], [-0.343, 1.289, -1.291], [-0.17, 0.484, 1.631], [-0.571, -1.059, -1.125], [-0.872, -1.854, 0.448], [1.646, -1.673, 1.238], [1.094, -2.931, -0.252], [2.001, -1.293, -1.847], [3.003, -2.014, -0.86], [2.07, 0.636, -0.337], [-2.261, -0.134, 1.324], [-1.804, 2.626, 0.383], [-3.277, 2.286, 1.196]],
 "forces": [[-2114.0, -9658.0, -4644.0], [5267.0, 6020.0, 3664.0], [1298.0, 4293.0, -4530.0], [1962.0, -3113.0, -3775.0], [3048.0, 1254.0, 6458.0], [-5457.0, -233.0, -1535.0], [-3203.0, -1013.0, -905.0], [-4835.0, -5570.0, 1914.0], [-764.0, 746.0, 1797.0], [-601.0, 4802.0, 2544.0], [2007.0, 1416.0, 2601.0], [110.0, -1559.0, -2501.0], [1133.0, -1310.0, 2279.0], [-3272.0, -2776.0, 1899.0], [-861.0, -213.0, -1131.0], [41.0, 2747.0, 2126.0], [-1917.0, 977.0, -3557.0], [447.0, -229.0, 541.0], [3245.0, -1520.0, -40.0], [-1273.0, 116.0, -62.0], [5023.0, 5953.0, -1830.0], [721.0, -1130.0, -1313.0]]}

**CO[C@](O)(Cc1ccc([N+](=O)[O-])cc1)S(C)(=O)=O**

Energy above the relaxed shape: 9890 meV

{"atoms": ["C", "O", "C", "O", "C", "C", "C", "C", "C", "N", "O", "O", "C", "C", "S", "C", "O", "O", "H", "H", "H", "H", "H", "H", "H", "H", "H", "H", "H", "H", "H"],
 "positions": [[0.163, 1.561, 3.069], [-0.028, 0.572, 1.886], [-1.283, 1.037, 1.294], [-2.155, 1.428, 1.887], [-1.753, -0.303, 0.53], [-0.745, -1.066, -0.303], [-0.703, -1.034, -1.746], [0.228, -1.633, -2.444], [1.081, -2.222, -1.715], [2.313, -3.005, -2.739], [3.109, -3.672, -2.243], [2.139, -2.89, -4.077], [1.225, -2.476, -0.566], [0.384, -1.757, 0.224], [-0.826, 2.17, -0.116], [0.88, 1.986, -0.445], [-1.839, 2.091, -1.125], [-0.912, 3.378, 0.864], [0.406, 2.408, 2.638], [1.216, 1.041, 3.382], [-0.569, 1.445, 3.757], [-2.069, 2.259, 2.097], [-1.989, -0.974, 1.249], [-2.553, -0.062, -0.085], [-1.612, -0.415, -2.268], [0.178, -1.467, -3.595], [2.112, -3.018, -0.012], [0.378, -1.851, 1.388], [1.109, 2.644, -1.026], [1.035, 1.026, -0.787], [1.573, 2.188, 0.553]],
 "forces": [[5668.0, -7515.0, -1496.0], [-1844.0, 3129.0, 2220.0], [13697.0, -12049.0, -13082.0], [-13500.0, -127.0, 8269.0], [2860.0, 1025.0, -1153.0], [2434.0, 191.0, -1457.0], [-6823.0, 4092.0, 2263.0], [-2872.0, 2875.0, -7327.0], [6405.0, -3253.0, -13215.0], [-4707.0, 2672.0, -5196.0], [2660.0, -1873.0, 1841.0], [558.0, -65.0, 4722.0], [4619.0, -3127.0, 14243.0], [-4017.0, 800.0, 4772.0], [-1704.0, 3740.0, 6329.0], [-654.0, -4990.0, 8882.0], [972.0, -50.0, -1148.0], [540.0, -1538.0, -3005.0], [459.0, 4551.0, -1443.0], [-2598.0, 1601.0, 196.0], [-2109.0, -6.0, 1990.0], [348.0, 7930.0, 2062.0], [-1335.0, -1722.0, 2579.0], [-1671.0, 418.0, -876.0], [2414.0, -1591.0, 1154.0], [781.0, -926.0, 2297.0], [-1843.0, 849.0, -1778.0], [437.0, 170.0, -2273.0], [2657.0, 7467.0, -7142.0], [522.0, -1981.0, -851.0], [-2353.0, -698.0, -2376.0]]}